Geometry (calculated, gas phase, Å, at the energy minimum)

30
C11H14O3S2
H 0.48 0.41 3.60
H -0.37 3.81 0.26
H -1.81 2.77 0.57
C -0.77 2.80 0.24
C 0.85 -2.06 -2.04
H -0.72 -3.47 -1.66
C 1.62 -0.82 -0.12
S -2.05 0.70 1.98
O -1.54 3.29 -2.16
O 0.07 1.99 1.03
H -1.43 0.47 -2.62
H -0.86 -2.95 0.75
H 0.91 -2.28 -3.10
C 1.69 -1.11 -1.48
C -1.45 0.75 -1.57
C 0.63 0.29 2.53
C -0.47 1.04 1.82
C 0.63 -1.20 2.18
C -0.06 -2.73 -1.23
H 2.39 -0.56 -2.10
C -0.13 -2.43 0.13
H -0.87 0.04 -0.98
H -0.28 -1.65 2.58
O 0.68 2.20 -1.87
H 1.58 0.76 2.27
H -2.47 0.83 -1.20
S -0.70 2.33 -1.50
H 1.47 -1.66 2.70
H 2.28 -0.06 0.29
C 0.71 -1.48 0.70
SMILES: CS(=O)(=O)COC(=S)CCc1ccccc1

17
C4H7FO3S2
F 1.92 0.02 -2.11
H -2.67 1.98 -0.70
C 1.54 -1.11 -0.05
S -1.48 1.02 1.03
H 0.01 -0.48 2.04
S 1.73 -2.44 0.87
C 2.52 -0.72 -1.13
H -2.58 0.21 -0.89
O -0.68 2.17 1.31
C -0.41 -0.41 1.04
C -2.02 1.11 -0.64
O 0.58 -0.20 0.06
H -1.00 -1.31 0.83
O -2.58 0.67 1.87
H 2.95 -1.62 -1.57
H 3.31 -0.12 -0.68
H -1.15 1.24 -1.29
SMILES: CS(=O)(=O)COC(=S)CF

28
C10H12O4S2
H 0.25 -1.66 -3.09
H 3.65 -0.39 -0.54
H 1.15 -0.55 3.06
C 1.82 -0.37 -1.61
H -0.87 0.56 3.97
O 0.93 -1.26 -1.16
H -1.22 2.84 0.37
C 0.62 0.20 2.49
H -1.22 -0.74 0.47
C 2.70 0.13 -0.47
O -1.36 0.48 -2.05
H -2.13 -2.24 0.02
C -2.00 -1.17 -0.15
H 0.76 1.75 -0.54
C -0.70 2.11 0.98
C -1.18 1.79 2.24
O -2.53 -1.63 -2.67
C -0.51 0.83 2.99
C 0.44 1.50 0.46
H -0.19 -2.83 -1.78
C -0.04 -1.78 -2.04
H -2.94 -0.65 0.01
O 2.21 -0.14 0.81
S -1.60 -0.91 -1.85
C 1.09 0.54 1.22
H -2.06 2.27 2.63
S 2.05 0.11 -3.14
H 2.88 1.20 -0.62
SMILES: CS(=O)(=O)COC(=S)COc1ccccc1

24
C8H10O3S3
O 1.85 0.16 -0.08
H 2.09 2.19 0.30
O 0.28 0.94 -2.45
C 1.96 1.50 -0.52
H -0.60 2.58 0.51
H 0.05 -1.84 -1.34
C -2.05 -1.86 -0.64
C 1.17 -1.56 1.31
H 2.78 1.56 -1.23
C -0.64 -1.82 -0.51
H -3.75 -1.80 0.76
O 0.73 3.31 -1.86
H -1.70 2.20 -0.85
C -0.23 -1.73 0.80
S 1.48 0.96 2.42
C -2.69 -1.78 0.57
H 1.26 -1.87 2.35
H 1.86 -2.15 0.70
C 1.54 -0.10 1.20
H -2.57 -1.94 -1.58
S -1.58 -1.66 1.86
H -0.93 0.87 0.06
S 0.50 1.95 -1.47
C -0.81 1.89 -0.30
SMILES: CS(=O)(=O)COC(=S)Cc1cccs1